Enthalpies of isomers (calculated, isolated molecules, 298.15 K)

**C8H10N2O (±0.2 kcal/mol)**

isomer: enthalpy above the lowest of these (kcal/mol)
O/N=C\CCc1ccncc1: 0.3
O/N=C/CCc1ccncc1: 0.0

**C12H13FO (±0.6 kcal/mol)**

COCCC=C=Cc1ccc(F)cc1: 40.4
COc1ccc(/C=C/[C@@H]2C[C@H]2F)cc1: 36.6
COC/C=C/C=C/c1ccc(F)cc1: 27.2
C=C(C)CO/C=C\c1ccc(F)cc1: 24.7
CC/C=C/[C@@H](C=O)c1ccc(F)cc1: 12.6
CC(C)C(=C=O)Cc1ccc(F)cc1: 10.5
F[C@@H]1CCC=C[C@H]1Oc1ccccc1: 8.2
O[C@@H]1CCC=C[C@H]1c1ccc(F)cc1: 0.0

**C4H7NO2 (±0.17 kcal/mol)**

C/C(=N\O)[C@@H]1CO1: 1.1
C/C(=N/O)[C@@H]1CO1: 0.0

**C12H16FN (±0.2 kcal/mol)**

N[C@H]1CC[C@@H](c2ccc(F)cc2)CC1: 0.6
N[C@H]1CC[C@H](c2ccc(F)cc2)CC1: 0.0

**C9H10OS (±0.2 kcal/mol)**

C#C/C=C/C=C\C=C/[S@@](C)=O: 4.4
C#C/C=C/C=C/C=C\[S@@](C)=O: 2.5
C#C/C=C/C=C\C=C\[S@@](C)=O: 1.5
C#C/C=C/C=C/C=C/[S@@](C)=O: 0.0

**C9H19N (±0.2 kcal/mol)**

CC[C@H]1CC[C@@H](CN)CC1: 1.7
CC[C@H]1CC[C@H](CN)CC1: 0.0

**C11H19BrN4O (±0.3 kcal/mol)**

CN(C)[C@@]1(N(C)c2cnoc2)C[C@@H](Br)CCN1: 0.8
CN(C)[C@@]1(N(C)c2cnoc2)C[C@H](Br)CCN1: 0.0

**C9H10ClNO2S (±0.2 kcal/mol)**

C[S@@](=O)C[C@H](N=O)c1ccc(Cl)cc1: 0.7
C[S@@](=O)C[C@@H](N=O)c1ccc(Cl)cc1: 0.0